Enthalpies of isomers, calculated (isolated molecules, 298.15 K):

C19H21NOS (±0.3 kcal/mol)

isomer	ΔH relative to the lowest isomer listed (kcal/mol)
C#CC[C@](C)(CC)[C@@H](Cc1cccnc1)C(=O)c1ccsc1	0.0
C#CC[C@](C)(CC)[C@H](Cc1cccnc1)C(=O)c1ccsc1	0.5

C15H12N6O2 (±1 kcal/mol)

isomer	ΔH relative to the lowest isomer listed (kcal/mol)
O=C(Cc1cccc(C(=O)Nc2ccn[nH]2)n1)c1ccnnc1	0.0
O=C(Oc1ccnc(CNc2cnncn2)c1)c1ccccn1	0.0
O=[N+]([O-])c1cnn(/C=N/c2c3c(cc4cnncc24)CCC3)c1	75.5

C7H8F2O (±0.2 kcal/mol)

isomer	ΔH relative to the lowest isomer listed (kcal/mol)
FC(F)/C=C/C=C/[C@H]1CO1	0.0
FC(F)/C=C/C=C\[C@H]1CO1	1.8
FC(F)/C=C\C=C\[C@H]1CO1	2.1
FC(F)/C=C\C=C/[C@H]1CO1	3.9